Enthalpies of homolysis, computed (gas phase, 298.15 K, ±0.02 eV)

O=CCN=CCBr:

bond	radicals formed	enthalpy of homolysis (eV)
C-H	O=CCN=[C]CBr + hydrogen atom, [H]	4.323
C-H	O=[C]CN=CCBr + hydrogen atom, [H]	3.899
C-C	[CH]=NCC=O + [CH2]Br	3.888
C-H	O=CCN=C[CH]Br + hydrogen atom, [H]	3.838
C-H	O=C[CH]N=CCBr + hydrogen atom, [H]	3.485
C-C	formyl radical, [CH]=O + [CH2]N=CCBr	3.004
C-N	[CH2]C=O + [N]=CCBr	2.961
C-Br	[CH2]C=NCC=O + bromine atom, [Br]	2.528

O=CCN=CCC1CC1:

bond	radicals formed	enthalpy of homolysis (eV)
C-H	O=CCN=CCC1[CH]C1 + hydrogen atom, [H]	4.720
C-H	O=CCN=CC[C]1CC1 + hydrogen atom, [H]	4.629
C-H	O=CCN=[C]CC1CC1 + hydrogen atom, [H]	4.247
C-H	O=[C]CN=CCC1CC1 + hydrogen atom, [H]	3.897
C-C	[CH]=NCC=O + [CH2]C1CC1	3.827
C-C	[CH2]C=NCC=O + [CH]1CC1	3.789
C-H	O=CCN=C[CH]C1CC1 + hydrogen atom, [H]	3.670
C-H	O=C[CH]N=CCC1CC1 + hydrogen atom, [H]	3.485
C-C	formyl radical, [CH]=O + [CH2]N=CCC1CC1	3.077
C-N	[CH2]C=O + [N]=CCC1CC1	2.897

O=CCN=CCF:

bond	radicals formed	enthalpy of homolysis (eV)
C-F	[CH2]C=NCC=O + fluorine atom, [F]	4.279
C-H	O=CCN=[C]CF + hydrogen atom, [H]	4.261
C-C	[CH]=NCC=O + [CH2]F	3.917
C-H	O=[C]CN=CCF + hydrogen atom, [H]	3.895
C-H	O=CCN=C[CH]F + hydrogen atom, [H]	3.817
C-H	O=C[CH]N=CCF + hydrogen atom, [H]	3.571
C-C	formyl radical, [CH]=O + [CH2]N=CCF	3.029
C-N	[CH2]C=O + [N]=CCF	2.934

O=CCN=CCS:

bond	radicals formed	enthalpy of homolysis (eV)
C-H	O=CCN=[C]CS + hydrogen atom, [H]	4.277
C-H	O=[C]CN=CCS + hydrogen atom, [H]	3.884
S-H	O=CCN=CC[S] + hydrogen atom, [H]	3.805
C-C	[CH]=NCC=O + [CH2]S	3.680
C-H	O=CCN=C[CH]S + hydrogen atom, [H]	3.655
C-H	O=C[CH]N=CCS + hydrogen atom, [H]	3.485
C-C	formyl radical, [CH]=O + [CH2]N=CCS	3.041
C-N	[CH2]C=O + [N]=CCS	2.937
C-S	[CH2]C=NCC=O + sulfanyl radical, [SH]	2.753

O=CCN=CC[N+](=O)[O-]:

bond	radicals formed	enthalpy of homolysis (eV)
C-H	O=CCN=[C]C[N+](=O)[O-] + hydrogen atom, [H]	4.291
C-H	O=[C]CN=CC[N+](=O)[O-] + hydrogen atom, [H]	3.889
C-H	O=CCN=C[CH][N+](=O)[O-] + hydrogen atom, [H]	3.857
C-C	[CH]=NCC=O + [CH2][N+](=O)[O-]	3.821
C-H	O=C[CH]N=CC[N+](=O)[O-] + hydrogen atom, [H]	3.513
C-C	formyl radical, [CH]=O + [CH2]N=CC[N+](=O)[O-]	3.004
C-N	[CH2]C=O + [N]=CC[N+](=O)[O-]	2.961
C-N	[CH2]C=NCC=O + O=[N+][O-]	2.024

O=[N+]([O-])CC=NCF:

bond	radicals formed	enthalpy of homolysis (eV)
C-F	[CH2]N=CC[N+](=O)[O-] + fluorine atom, [F]	4.497
C-H	O=[N+]([O-])C[C]=NCF + hydrogen atom, [H]	4.415
C-C	[CH2][N+](=O)[O-] + [CH]=NCF	3.919
C-H	O=[N+]([O-])[CH]C=NCF + hydrogen atom, [H]	3.843
C-H	O=[N+]([O-])CC=N[CH]F + hydrogen atom, [H]	3.679
C-N	[N]=CC[N+](=O)[O-] + [CH2]F	3.579
C-N	O=[N+][O-] + [CH2]C=NCF	2.046

O=[N+]([O-])CN=CCS:

bond	radicals formed	enthalpy of homolysis (eV)
C-H	O=[N+]([O-])CN=[C]CS + hydrogen atom, [H]	4.324
S-H	O=[N+]([O-])CN=CC[S] + hydrogen atom, [H]	3.822
C-H	O=[N+]([O-])[CH]N=CCS + hydrogen atom, [H]	3.809
C-C	[CH]=NC[N+](=O)[O-] + [CH2]S	3.743
C-H	O=[N+]([O-])CN=C[CH]S + hydrogen atom, [H]	3.641
C-N	[CH2][N+](=O)[O-] + [N]=CCS	3.230
C-S	[CH2]C=NC[N+](=O)[O-] + sulfanyl radical, [SH]	2.789
C-N	O=[N+][O-] + [CH2]N=CCS	2.049

OCC=NCC1CC1:

bond	radicals formed	enthalpy of homolysis (eV)
C-H	OCC=NCC1[CH]C1 + hydrogen atom, [H]	4.719
O-H	[O]CC=NCC1CC1 + hydrogen atom, [H]	4.708
C-H	OCC=NC[C]1CC1 + hydrogen atom, [H]	4.661
C-H	OC[C]=NCC1CC1 + hydrogen atom, [H]	4.287
C-C	[CH2]O + [CH]=NCC1CC1	3.862
C-C	[CH2]N=CCO + [CH]1CC1	3.823
C-O	hydroxyl radical, [OH] + [CH2]C=NCC1CC1	3.698
C-H	OCC=N[CH]C1CC1 + hydrogen atom, [H]	3.663
C-H	O[CH]C=NCC1CC1 + hydrogen atom, [H]	3.438
C-N	[N]=CCO + [CH2]C1CC1	3.300